**Calculated proton affinities (gas phase, 298.15 K, ±2 kJ/mol)**

**c1ccc(CCCc2ncn[nH]2)nc1**

ion formed	atom	proton affinity (kJ/mol)
c1ccc(CCCc2ncn[nH]2)[nH+]c1	N	993
c1ccc(CCCc2[nH]nc[nH+]2)nc1	N	981

**c1ccc(CCCc2ncon2)cc1**

ion formed	atom	proton affinity (kJ/mol)
c1ccc(CCCc2noc[nH+]2)cc1	N	891
c1ccc(CCCc2nco[nH+]2)cc1	N	875